# Reaction thermochemistry (calculated, gas phase, 298.15 K, from a machine-learned potential, ±3 kJ/mol)

| reaction | type | ΔH (kJ/mol) | ΔG (kJ/mol) |
| --- | --- | --- | --- |
| CC(C)C1CCC(=O)C(S)C1 + O (water) → CC(C)C1CCC(O)(O)C(S)C1 | hydration of the carbonyl group | -43 | 8 |
| CC(C)(C)c1cnc(C(=O)O)nc1 + C (methane) → CC (ethane) + CC(C)c1cnc(C(=O)O)nc1 | exchange of groups with methane | 17 | 10 |